Distorted molecules: calculated positions (Å), displacements from the relaxed shape (Å), forces (eV/Å, ±0.009) and work on the way back, half of force times distance (eV); atoms in the order of the SMILES, hydrogens last

**N[C@H](O)[C@@H](O)CF**

| atom | x (Å) | y (Å) | z (Å) | dx (Å) | dy (Å) | dz (Å) | Fx (eV/Å) | Fy (eV/Å) | Fz (eV/Å) | work (eV) |
| --- | --- | --- | --- | --- | --- | --- | --- | --- | --- | --- |
| N1 | -1.457 | 1.306 | 0.332 | -0.078 | 0.088 | -0.019 | 9.181 | -3.057 | 0.861 | 0.501 |
| C2 | -1.009 | -0.255 | 0.020 | -0.050 | -0.118 | -0.137 | -0.261 | 2.656 | 7.987 | 0.697 |
| O3 | -1.501 | -1.169 | 1.164 | -0.027 | -0.192 | -0.012 | -10.671 | 16.242 | -1.471 | 1.406 |
| C4 | 0.434 | -0.366 | 0.195 | -0.124 | -0.153 | 0.040 | 4.673 | 8.837 | -0.857 | 0.983 |
| O5 | 0.935 | -1.537 | 0.103 | 0.056 | 0.054 | 0.039 | 3.561 | -7.233 | -0.879 | 0.113 |
| C6 | 1.142 | 0.581 | -1.062 | -0.022 | 0.035 | -0.063 | -7.117 | 1.210 | 4.748 | 0.050 |
| F7 | 2.342 | 0.349 | -1.014 | -0.197 | 0.032 | -0.032 | 8.912 | -2.534 | -0.292 | 0.914 |
| H8 | -1.279 | 1.556 | 1.349 | -0.117 | 0.055 | 0.050 | 0.528 | -0.993 | -1.601 | 0.098 |
| H9 | -2.342 | 1.319 | 0.340 | 0.038 | 0.033 | 0.096 | -8.710 | -0.169 | -0.684 | 0.201 |
| H10 | -1.254 | -0.513 | -0.921 | 0.073 | -0.040 | -0.104 | -1.712 | -1.020 | -2.951 | -0.111 |
| H11 | -1.061 | -1.814 | 1.129 | -0.070 | -0.005 | 0.004 | 10.180 | -14.794 | -0.861 | 0.321 |
| H12 | 1.072 | 0.188 | 1.035 | 0.142 | -0.013 | -0.063 | -2.561 | -0.518 | -0.553 | 0.161 |
| H13 | 1.969 | -1.670 | 0.051 | 0.137 | -0.004 | 0.065 | -3.395 | 1.256 | 0.162 | 0.230 |
| H14 | 0.662 | 0.229 | -1.878 | -0.121 | 0.052 | 0.072 | -1.300 | -0.598 | -3.259 | 0.054 |
| H15 | 1.060 | 1.615 | -0.793 | 0.068 | 0.000 | 0.115 | -1.308 | 0.714 | -0.349 | 0.065 |

Sum of the work: 5.682 eV. Energy above the relaxed shape: 5.470 eV

**C=COC(=O)CC(N)=O**

| atom | x (Å) | y (Å) | z (Å) | dx (Å) | dy (Å) | dz (Å) | Fx (eV/Å) | Fy (eV/Å) | Fz (eV/Å) | work (eV) |
| --- | --- | --- | --- | --- | --- | --- | --- | --- | --- | --- |
| C1 | 2.567 | 1.460 | 1.957 | 0.008 | -0.005 | 0.007 | -1.047 | -0.726 | -1.047 | 0.006 |
| C2 | 1.964 | 0.537 | 1.182 | -0.014 | -0.012 | -0.009 | 1.465 | 0.121 | 1.052 | 0.016 |
| O3 | 0.773 | 0.826 | 0.583 | -0.006 | -0.029 | 0.020 | -0.006 | 0.710 | 0.297 | 0.007 |
| C4 | 0.222 | -0.118 | -0.166 | 0.012 | -0.009 | 0.023 | -2.118 | 1.486 | -1.100 | 0.032 |
| O5 | 0.666 | -1.198 | -0.346 | -0.006 | 0.017 | -0.026 | 0.990 | -1.877 | -0.062 | 0.018 |
| C6 | -1.048 | 0.425 | -0.843 | -0.012 | 0.011 | 0.005 | 0.795 | -1.164 | -0.653 | 0.013 |
| C7 | -2.220 | -0.560 | -1.041 | -0.023 | -0.003 | -0.010 | 2.962 | 0.019 | 0.604 | 0.037 |
| N8 | -1.868 | -1.849 | -1.217 | 0.007 | 0.002 | 0.021 | 0.962 | 0.520 | 0.048 | -0.004 |
| O9 | -3.321 | -0.121 | -1.036 | 0.015 | 0.011 | 0.008 | -2.353 | 0.454 | -0.227 | 0.016 |
| H10 | 3.482 | 1.192 | 2.429 | -0.009 | -0.037 | -0.009 | 0.438 | 0.022 | 0.225 | 0.003 |
| H11 | 2.134 | 2.442 | 2.078 | 0.013 | 0.002 | -0.016 | 0.075 | -0.058 | 0.118 | 0.001 |
| H12 | 2.369 | -0.465 | 0.995 | 0.019 | -0.020 | -0.006 | -0.326 | 0.549 | 0.092 | 0.009 |
| H13 | -1.429 | 1.262 | -0.318 | -0.018 | -0.017 | -0.007 | -0.239 | 0.793 | 0.338 | 0.006 |
| H14 | -0.747 | 0.721 | -1.870 | -0.004 | -0.032 | -0.025 | -0.076 | 0.032 | 0.585 | 0.008 |
| H15 | -0.912 | -2.167 | -1.059 | 0.019 | -0.002 | 0.029 | -0.617 | 0.274 | -0.124 | 0.008 |
| H16 | -2.617 | -2.464 | -1.329 | 0.013 | 0.044 | -0.007 | -0.904 | -1.154 | -0.148 | 0.031 |

Sum of the work: 0.206 eV. Energy above the relaxed shape: 0.201 eV